# Enthalpies of isomers (computed, isolated molecules, 298.15 K)

## C6H14N4O3S (±1 kJ/mol)

isomer	ΔH relative to the lowest isomer listed (kJ/mol)
NN[C@]1(C=O)CC[C@@H](S(N)(=O)=O)NC1	5.7
NN[C@]1(C=O)CC[C@H](S(N)(=O)=O)NC1	0.0

## C12H21NO3S (±3 kJ/mol)

isomer	ΔH relative to the lowest isomer listed (kJ/mol)
CS(=O)(=O)[C@H]1CCC[C@@]23NCC[C@]2(O)CC[C@H]13	0.0
CC(C)([N+](=O)[O-])[C@]1(C)CCC[C@@H]2COCS[C@H]21	251.6
COC(=O)[C@H]1CCNC[C@H]2S[C@@H](CO)C[C@H]2C1	18.7

## C7H8N2O (±1.9 kJ/mol)

isomer	ΔH relative to the lowest isomer listed (kJ/mol)
C#Cc1cc(N(C)C)no1	293.8
CCc1ccc(C=O)nn1	65.6
C=Cc1ccc(OC)nn1	123.5
C#Cc1coc(N(C)C)n1	180.7
CC(C)c1nc(C#N)co1	0.0
Oc1ccc(C2CC2)nn1	101.2
CC(=O)c1ccc(C)nn1	33.4
C=Cc1ccc(CO)nn1	113.5

## C12H14O2 (±3 kJ/mol)

isomer	ΔH relative to the lowest isomer listed (kJ/mol)
CC(C)c1cccc(C(=O)CC=O)c1	0.0
O=C(CC1CC1)c1cccc(CO)c1	87.4
C=CCOC(=O)c1cccc(CC)c1	7.2

## C7H5ClN2S (±2 kJ/mol)

isomer	ΔH relative to the lowest isomer listed (kJ/mol)
Sc1nc2ccc(Cl)cc2[nH]1	0.0
Sc1ccc2[nH]cnc2c1Cl	9.3

## C11H13NO2 (±1 kJ/mol)

isomer	ΔH relative to the lowest isomer listed (kJ/mol)
N[C@H]1C[C@@H](Cc2ccccc2)OC1=O	2.4
N[C@H]1C[C@H](Cc2ccccc2)OC1=O	0.0